**Reaction enthalpies from bond strengths, calculated (isolated molecules, 298.15 K, bond dissociation enthalpies in kcal/mol, machine-learned potential, ±0.5 kcal/mol)**

O=C(O)CC=CBr + hydrogen, [H][H] -> C=CCC(=O)O + hydrogen bromide, Br
Broken: C-Br in O=C(O)CC=CBr 81.3, H-H in hydrogen, [H][H] 104.1
Formed: C-H in C=CCC(=O)O 111.3, Br-H in hydrogen bromide, Br 87.2
ΔH = 185.4 - 198.5 = -13.1 kcal/mol

O=C(O)CC=CCC(=O)O + hydrogen peroxide, OO -> O=C(O)O + O=C(O)CC=CCO
Broken: C-C in O=C(O)CC=CCC(=O)O 78.0, O-O in hydrogen peroxide, OO 50.1
Formed: C-O in O=C(O)O 111.2, C-O in O=C(O)CC=CCO 79.6
ΔH = 128.1 - 190.8 = -62.7 kcal/mol